# Bonds broken and formed, computed (gas phase, 298.15 K, bond dissociation enthalpies in kcal/mol, from a machine-learned potential, ±0.5 kcal/mol)

CC(C)(CC1CC1)C(N)=O + chloromethane, CCl -> CC(=O)C(C)(C)CC1CC1 + NCl: ΔH 37.2 kcal/mol
  broken: C-N in CC(C)(CC1CC1)C(N)=O 97.5, C-Cl in chloromethane, CCl 83.6
  formed: C-C in CC(=O)C(C)(C)CC1CC1 82.6, N-Cl in NCl 61.3

C=Cc1ccc(C(N)=O)o1 + hydrogen chloride, Cl -> NCl + C=Cc1ccc(C=O)o1: ΔH 50.8 kcal/mol
  broken: N-C in C=Cc1ccc(C(N)=O)o1 100.2, Cl-H in hydrogen chloride, Cl 103.0
  formed: N-Cl in NCl 61.3, C-H in C=Cc1ccc(C=O)o1 91.1